## Reaction enthalpies from bond strengths (computed, isolated molecules, 298.15 K, bond dissociation enthalpies in kcal/mol, ±0.5 kcal/mol)

N=C=NCCO + ClCl (chlorine) -> Cl (hydrogen chloride) + N=C=NC(Cl)CO; broken H-C in N=C=NCCO 92.3, Cl-Cl in ClCl (chlorine) 57.8; formed H-Cl in Cl (hydrogen chloride) 103.0, C-Cl in N=C=NC(Cl)CO 78.8; ΔH 150.1 - 181.8 = -31.7 kcal/mol

CC(=O)C(=O)C[N+](=O)[O-] + F (hydrogen fluoride) -> CC(=O)C(=O)CF + O=[NH+][O-]; broken C-N in CC(=O)C(=O)C[N+](=O)[O-] 49.2, F-H in F (hydrogen fluoride) 136.3; formed C-F in CC(=O)C(=O)CF 100.9, N-H in O=[NH+][O-] 70.4; ΔH 185.5 - 171.3 = 14.2 kcal/mol

C=CCCCCCCN + Br (hydrogen bromide) -> C=CCCCCBr + CCN (ethylamine); broken C-C in C=CCCCCCCN 88.8, Br-H in Br (hydrogen bromide) 87.2; formed C-Br in C=CCCCCBr 71.7, C-H in CCN (ethylamine) 101.7; ΔH 176.0 - 173.4 = 2.6 kcal/mol

CON1CCOC(OC(C)=O)C1 + S (hydrogen sulfide) -> CC(=O)OC1CN(S)CCO1 + CO (methanol); broken N-O in CON1CCOC(OC(C)=O)C1 55.2, S-H in S (hydrogen sulfide) 90.9; formed N-S in CC(=O)OC1CN(S)CCO1 62.3, O-H in CO (methanol) 104.7; ΔH 146.1 - 167.0 = -20.9 kcal/mol